# Conformers, computed (gas phase, atoms numbered as in the SMILES, hydrogens last, from a machine-learned potential, ±0.1 kcal/mol)

## CC(C)CS[C@H]1CCCC[C@@H]1C(=O)N[C@H]1CO[C@H](NO)[C@H]1[N+](=O)[O-]

conformer: shape | ΔE (kcal/mol)
1: C1-C2-C4-S5 175°; C2-C4-S5-C6 59°; C4-S5-C6-C7 75°; C10-C11-C12-O13 -57°; C11-C12-N14-C15 168°; S5 on C6 equatorial; C12 on C11 equatorial | 0.00
2: C1-C2-C4-S5 177°; C2-C4-S5-C6 56°; C4-S5-C6-C7 69°; C10-C11-C12-O13 -58°; C11-C12-N14-C15 169°; S5 on C6 equatorial; C12 on C11 equatorial; hydrogen bond N14-H···O23 2.19 Å | 1.92
3: C1-C2-C4-S5 64°; C2-C4-S5-C6 -91°; C4-S5-C6-C7 136°; C10-C11-C12-O13 -60°; C11-C12-N14-C15 170°; S5 on C6 equatorial; C12 on C11 equatorial; hydrogen bond N14-H···O23 2.28 Å | 3.03
4: C1-C2-C4-S5 174°; C2-C4-S5-C6 98°; C4-S5-C6-C7 80°; C10-C11-C12-O13 -131°; C11-C12-N14-C15 173°; S5 on C6 axial; C12 on C11 axial | 4.45
5: C1-C2-C4-S5 174°; C2-C4-S5-C6 99°; C4-S5-C6-C7 80°; C10-C11-C12-O13 -139°; C11-C12-N14-C15 -179°; S5 on C6 axial; C12 on C11 axial; hydrogen bond N14-H···O24 2.23 Å | 6.67

## CC(C)CS[C@H]1CCCC[C@@H]1C(=O)N[C@H]1CO[C@H](NO)[C@@H]1[N+](=O)[O-]

1: C1-C2-C4-S5 -167°; C2-C4-S5-C6 83°; C4-S5-C6-C7 89°; C10-C11-C12-O13 -64°; C11-C12-N14-C15 179°; S5 on C6 equatorial; C12 on C11 equatorial; hydrogen bond N19-H···O24 2.22 Å | 0.00
2: C1-C2-C4-S5 -173°; C2-C4-S5-C6 -98°; C4-S5-C6-C7 148°; C10-C11-C12-O13 -37°; C11-C12-N14-C15 166°; S5 on C6 equatorial; C12 on C11 equatorial; hydrogen bond N19-H···O23 2.19 Å | 1.88
3: C1-C2-C4-S5 65°; C2-C4-S5-C6 77°; C4-S5-C6-C7 79°; C10-C11-C12-O13 -136°; C11-C12-N14-C15 170°; S5 on C6 axial; C12 on C11 axial | 2.39
4: C1-C2-C4-S5 -66°; C2-C4-S5-C6 178°; C4-S5-C6-C7 79°; C10-C11-C12-O13 -5°; C11-C12-N14-C15 163° | 2.75
5: C1-C2-C4-S5 -65°; C2-C4-S5-C6 177°; C4-S5-C6-C7 76°; C10-C11-C12-O13 -123°; C11-C12-N14-C15 -173°; S5 on C6 axial; C12 on C11 axial; hydrogen bond N19-H···O24 2.28 Å | 3.49

## Oc1cccc(C[C@H]2CO2)c1

1: H12-O1-C2-C3 179°; C5-C6-C7-C8 -115°; C6-C7-C8-C9 -147° | 0.00
2: H12-O1-C2-C3 0°; C5-C6-C7-C8 88°; C6-C7-C8-C9 94° | 0.59
3: H12-O1-C2-C3 1°; C5-C6-C7-C8 -92°; C6-C7-C8-C9 92° | 0.63
4: H12-O1-C2-C3 -180°; C5-C6-C7-C8 -90°; C6-C7-C8-C9 94° | 0.70
5: H12-O1-C2-C3 179°; C5-C6-C7-C8 85°; C6-C7-C8-C9 94° | 0.73

## C=CC(=O)CCC(=O)C=O

1: C1-C2-C3-O4 178°; C2-C3-C5-C6 -174°; C3-C5-C6-C7 -61°; C5-C6-C7-O8 -44°; C6-C7-C9-O10 10° | 0.00
2: C1-C2-C3-O4 -2°; C2-C3-C5-C6 -174°; C3-C5-C6-C7 -60°; C5-C6-C7-O8 -46°; C6-C7-C9-O10 10° | 0.32
3: C1-C2-C3-O4 -1°; C2-C3-C5-C6 -177°; C3-C5-C6-C7 -62°; C5-C6-C7-O8 -35°; C6-C7-C9-O10 6° | 0.37
4: C1-C2-C3-O4 1°; C2-C3-C5-C6 180°; C3-C5-C6-C7 -64°; C5-C6-C7-O8 -28°; C6-C7-C9-O10 5° | 0.41
5: C1-C2-C3-O4 -176°; C2-C3-C5-C6 166°; C3-C5-C6-C7 46°; C5-C6-C7-O8 -148°; C6-C7-C9-O10 22° | 1.26

## CP(C)[SiH2]OCS(C)(=O)=O

1: C1-P2-Si4-O5 125°; P2-Si4-O5-C6 -99°; Si4-O5-C6-S7 70°; O5-C6-S7-C8 59° | 0.00
2: C1-P2-Si4-O5 -51°; P2-Si4-O5-C6 -139°; Si4-O5-C6-S7 -78°; O5-C6-S7-C8 -62° | 1.37
3: C1-P2-Si4-O5 -52°; P2-Si4-O5-C6 -143°; Si4-O5-C6-S7 -77°; O5-C6-S7-C8 -61° | 1.37
4: C1-P2-Si4-O5 -73°; P2-Si4-O5-C6 145°; Si4-O5-C6-S7 76°; O5-C6-S7-C8 62° | 1.69
5: C1-P2-Si4-O5 -172°; P2-Si4-O5-C6 -139°; Si4-O5-C6-S7 -75°; O5-C6-S7-C8 -63° | 1.88

## C#C/C=C/C=C/C=C/CN

1: C3-C4-C5-C6 180°; C5-C6-C7-C8 180°; C7-C8-C9-N10 124°; C8-C9-N10-H20 -66° | 0.00
2: C3-C4-C5-C6 180°; C5-C6-C7-C8 -180°; C7-C8-C9-N10 116°; C8-C9-N10-H20 -52° | 0.08
3: C3-C4-C5-C6 180°; C5-C6-C7-C8 180°; C7-C8-C9-N10 0°; C8-C9-N10-H20 59° | 0.08
4: C3-C4-C5-C6 -180°; C5-C6-C7-C8 -180°; C7-C8-C9-N10 -7°; C8-C9-N10-H20 174° | 0.20
5: C3-C4-C5-C6 179°; C5-C6-C7-C8 180°; C7-C8-C9-N10 122°; C8-C9-N10-H20 60° | 1.62